Distorted molecules: calculated positions (Å) and forces (kcal/mol/Å, ±0.2); atoms in the order of the SMILES, hydrogens last

N#CCC(=S)c1ccc(C(F)(F)F)cc1

Energy above the relaxed shape: 138.3 kcal/mol

atom  x (Å)   y (Å)   z (Å)   Fx (kcal/mol/Å)  Fy (kcal/mol/Å)  Fz (kcal/mol/Å)
N1    -2.168  1.305   -2.913  -7.1             -31.4            -62.0
C2    -2.107  1.842   -1.918  13.8             55.9             122.3
C3    -1.805  2.547   -0.493  -16.6            43.9             -157.1
C4    -0.523  2.185   -0.073  146.3            147.1            31.7
S5    0.616   3.586   0.254   -54.0            -52.6            -15.4
C6    0.002   0.965   0.147   -9.8             -141.2           1.8
C7    -0.986  -0.063  0.179   127.8            -73.1            -0.3
C8    -0.635  -1.473  0.206   214.3            146.0            33.6
C9    0.852   -1.702  0.443   -13.6            21.6             21.8
C10   1.478   -3.140  0.664   -134.8           40.4             28.3
F11   0.501   -4.075  0.276   43.7             18.8             22.2
F12   2.414   -3.168  -0.213  56.3             -37.4            11.7
F13   1.701   -3.387  2.085   14.6             6.1              -91.9
C14   1.982   -0.545  0.508   -220.8           -107.0           -25.6
C15   1.409   0.595   0.219   -81.0            6.7              16.3
H16   -1.876  3.650   -0.713  3.3              -29.0            9.1
H17   -2.477  2.301   0.186   -82.1            -29.5            63.9
H18   -1.874  0.059   -0.215  -110.6           30.5             -25.3
H19   -1.240  -2.204  0.336   -92.7            -107.8           6.7
H20   2.863   -0.952  0.528   118.9            -24.2            9.2
H21   1.927   1.394   0.365   84.1             116.2            -0.9

C=C[C@@H](F)N/C=C/OC(F)(F)F

Energy above the relaxed shape: 10.2 kcal/mol

atom  x (Å)   y (Å)   z (Å)   Fx (kcal/mol/Å)  Fy (kcal/mol/Å)  Fz (kcal/mol/Å)
C1    1.994   0.400   2.858   28.4             55.7             51.5
C2    1.446   1.341   2.103   -4.9             -32.3            -28.4
C3    0.687   0.943   0.860   -22.1            74.1             16.3
F4    0.860   2.043   -0.078  0.9              -6.7             7.3
N5    1.014   -0.227  0.312   73.5             -66.6            -19.6
C6    0.373   -0.805  -0.768  -55.2            54.6             -12.4
C7    -0.653  -0.221  -1.440  29.4             -15.6            32.4
O8    -1.271  -0.933  -2.430  12.2             -13.1            -29.7
C9    -2.575  -1.151  -2.338  -7.9             22.8             53.9
F10   -2.998  -1.761  -3.384  -8.1             -15.5            -22.2
F11   -3.256  0.008   -2.191  0.9              -7.3             -4.3
F12   -2.869  -1.878  -1.226  -0.2             3.2              -16.0
H13   2.572   0.755   3.762   -16.5            -16.4            -24.1
H14   1.892   -0.628  2.714   -2.9             -30.8            -9.4
H15   1.508   2.389   2.287   2.1              9.7              3.9
H16   -0.375  0.975   1.060   -10.2            -0.4             -1.1
H17   2.036   -0.442  0.275   -29.5            10.8             8.7
H18   0.696   -1.744  -1.059  14.0             -38.2            -8.4
H19   -1.019  0.761   -1.257  -4.2             12.0             1.6

O=C1N[C@@H](c2ccc(F)cc2)[C@H]1S

Energy above the relaxed shape: 32.0 kcal/mol

atom  x (Å)   y (Å)   z (Å)   Fx (kcal/mol/Å)  Fy (kcal/mol/Å)  Fz (kcal/mol/Å)
O1    -0.078  -3.916  -0.809  0.5              1.0              0.6
C2    0.209   -2.892  -0.256  -1.2             -1.2             -0.2
N3    1.211   -1.977  -0.443  -0.2             3.5              0.1
C4    0.810   -1.053  0.614   0.7              3.4              6.9
C5    0.408   0.320   0.168   -4.4             -57.6            -94.5
C6    0.059   0.589   -1.153  -0.8             -12.4            -20.7
C7    -0.366  1.858   -1.533  0.0              -1.4             -1.2
C8    -0.440  2.845   -0.568  -7.5             19.7             -9.9
F9    -0.848  4.072   -0.926  -0.9             1.0              -3.4
C10   -0.101  2.614   0.752   -37.3            91.2             -58.3
C11   0.272   1.383   0.906   68.3             -55.5            254.5
C12   -0.344  -2.078  0.933   -0.3             0.6              -0.2
S13   -2.057  -1.580  0.952   0.0              0.3              0.0
H14   2.016   -1.991  -1.047  0.0              0.0              0.0
H15   1.533   -0.987  1.428   -0.1             1.0              0.5
H16   0.124   -0.195  -1.895  -0.9             0.6              -3.0
H17   -0.636  2.085   -2.554  0.1              -0.1             0.5
H18   -0.171  3.416   1.472   3.0              -7.9             3.8
H19   0.592   1.143   2.141   -19.3            13.9             -75.2
H20   -0.175  -2.603  1.872   0.1              0.1              0.1
H21   -2.074  -1.013  -0.260  0.0              -0.2             -0.2

CC(=O)OC#CCC(=O)O

Energy above the relaxed shape: 14.7 kcal/mol

atom  x (Å)   y (Å)   z (Å)   Fx (kcal/mol/Å)  Fy (kcal/mol/Å)  Fz (kcal/mol/Å)
C1    -1.197  1.857   -2.606  82.6             -35.8            -51.6
C2    -0.712  0.959   -1.501  -21.5            4.1              -39.4
O3    -1.038  -0.196  -1.416  19.9             19.1             21.0
O4    0.145   1.666   -0.654  -11.7            -24.3            1.0
C5    0.517   0.891   0.347   16.3             -5.5             19.4
C6    0.906   0.170   1.232   -18.8            12.5             -13.2
C7    1.183   -0.846  2.223   -36.5            -9.7             18.7
C8    0.517   -2.236  1.968   -21.2            24.7             -48.0
O9    0.677   -3.160  2.703   -6.1             5.3              -12.4
O10   -0.290  -2.293  0.787   30.8             -44.2            69.0
H11   -1.856  1.304   -3.246  -12.1            -1.3             0.5
H12   -0.293  2.171   -3.305  -35.1            -17.9            35.6
H13   -1.547  2.746   -2.261  -30.9            54.5             24.3
H14   2.217   -0.983  2.252   40.1             -13.6            4.2
H15   0.888   -0.571  3.259   1.2              0.8              -17.2
H16   -0.338  -1.466  0.342   3.1              31.3             -11.8

CP(C)\C=C/C=C/C=C/P(C)C

Energy above the relaxed shape: 10.6 kcal/mol

atom  x (Å)   y (Å)   z (Å)   Fx (kcal/mol/Å)  Fy (kcal/mol/Å)  Fz (kcal/mol/Å)
C1    -3.258  3.638   -1.897  60.1             -1.5             6.7
P2    -2.426  2.024   -2.289  -9.5             2.3              -10.7
C3    -3.645  1.418   -3.571  9.8              33.1             -5.7
C4    -3.030  1.038   -0.886  -7.3             29.2             -29.4
C5    -2.250  0.358   -0.080  25.3             -33.5            23.1
C6    -0.815  0.214   -0.213  6.4              -13.8            31.3
C7    -0.109  -0.522  0.685   27.2             3.1              -17.9
C8    1.363   -0.695  0.622   -32.4            30.7             -27.0
C9    2.069   -1.417  1.471   27.8             -14.6            14.4
P10   3.884   -1.569  1.341   -5.9             -4.3             -7.2
C11   4.041   -3.412  1.482   48.7             45.1             -63.6
C12   4.331   -1.129  3.042   -21.6            1.8              27.8
H13   -3.157  4.275   -2.763  -0.5             5.8              -3.8
H14   -4.253  3.487   -1.660  -47.8            -4.3             11.3
H15   -2.722  4.098   -1.038  -9.7             -4.8             -13.6
H16   -3.378  0.431   -3.856  2.2              -22.7            -2.6
H17   -4.664  1.462   -3.191  -1.0             -1.2             -2.1
H18   -3.550  2.036   -4.498  -3.5             -7.0             18.9
H19   -4.075  1.067   -0.702  -21.5            -1.3             4.2
H20   -2.672  -0.239  0.732   -1.4             6.2              -2.3
H21   -0.284  0.733   -0.979  3.5              6.3              -11.6
H22   -0.579  -1.061  1.484   -10.7            -2.2             6.5
H23   1.883   -0.134  -0.171  -5.2             -7.8             6.5
H24   1.597   -1.945  2.285   -7.1             -3.3             4.5
H25   3.545   -3.792  2.269   -43.0            -32.1            61.5
H26   5.107   -3.626  1.574   -0.3             -1.4             1.4
H27   3.721   -3.816  0.532   -5.2             -7.2             -2.1
H28   3.759   -1.688  3.813   3.3              4.6              -11.3
H29   5.357   -1.307  3.251   24.1             -8.0             -1.9
H30   4.186   -0.072  3.254   -4.7             3.0              -5.3

CC(C)/C=C\C=C\CF

Energy above the relaxed shape: 39.5 kcal/mol

atom  x (Å)   y (Å)   z (Å)   Fx (kcal/mol/Å)  Fy (kcal/mol/Å)  Fz (kcal/mol/Å)
C1    0.959   -1.557  -2.066  143.4            25.3             -84.0
C2    0.024   -1.182  -1.125  -129.1           -13.8            78.8
C3    -1.309  -2.134  -1.381  81.5             19.7             116.8
C4    -0.483  0.195   -1.194  -20.8            75.4             -74.2
C5    -0.459  1.255   -0.340  36.3             -102.5           28.3
C6    0.061   1.079   0.993   27.0             -32.5            49.5
C7    0.102   2.039   1.944   -20.9            14.1             -55.0
C8    0.565   1.873   3.302   -19.5            14.5             39.5
F9    1.583   2.756   3.605   8.7              8.7              -0.4
H10   0.641   -1.306  -3.069  -7.8             -9.9             -11.5
H11   1.340   -2.591  -2.022  -9.5             10.6             0.9
H12   1.919   -0.837  -2.013  -38.4            -37.7            4.1
H13   0.392   -1.377  -0.128  -2.3             -4.7             9.3
H14   -2.061  -1.941  -0.646  -7.1             2.6              16.8
H15   -1.719  -1.925  -2.241  -39.3            20.0             -111.4
H16   -0.953  -3.124  -1.266  0.8              -25.8            -5.4
H17   -0.893  0.525   -2.263  18.2             -23.9            47.9
H18   -0.756  2.205   -0.508  -29.2            61.0             -29.3
H19   0.479   0.064   1.336   -17.0            33.2             -19.0
H20   -0.282  3.020   1.614   5.5              -7.1             13.2
H21   0.931   0.899   3.497   8.9              -25.6            0.0
H22   -0.240  2.070   4.055   10.5             -1.4             -14.8